Calculated reaction energies (gas phase, 298.15 K, from a machine-learned potential, ±0.03 eV)

| reaction | type | reaction enthalpy (eV) |
| --- | --- | --- |
| CCN[N+](=O)[O-] + CCOC ⇌ COCC(C)N[N+](=O)[O-] + C (methane) | reverse of the exchange of groups with methane | -0.261 |
| CCC1C2C=CC=CC21 ⇌ C=CC1C2C=CC=CC12 + [H][H] (hydrogen) | reverse of the hydrogenation of the C=C bond | 1.311 |